Enthalpies of homolysis (computed, gas phase, 298.15 K, ±2 kJ/mol)

CN(CC(F)(F)F)C(=O)CC(=O)O:

| bond | radicals formed | enthalpy of homolysis (kJ/mol) |
| --- | --- | --- |
| C-N | [CH3] (methyl radical) + O=C(O)CC(=O)[N]CC(F)(F)F | 376.5 |
| C-N | C[N]C(=O)CC(=O)O + [CH2]C(F)(F)F | 379.1 |
| C-C | [CH2]N(C)C(=O)CC(=O)O + F[C](F)F | 377.6 |
| C-F | CN(C[C](F)F)C(=O)CC(=O)O + [F] (fluorine atom) | 531.8 |
| C-N | C[N]CC(F)(F)F + O=[C]CC(=O)O | 388.9 |
| C-C | CN([C]=O)CC(F)(F)F + [CH2]C(=O)O | 343.7 |
| C-C | [CH2]C(=O)N(C)CC(F)(F)F + O=[C]O | 371.5 |
| C-O | CN(CC(F)(F)F)C(=O)C[C]=O + [OH] (hydroxyl radical) | 463.0 |
| C-H | [CH2]N(CC(F)(F)F)C(=O)CC(=O)O + [H] (hydrogen atom) | 395.6 |
| C-H | CN([CH]C(F)(F)F)C(=O)CC(=O)O + [H] (hydrogen atom) | 405.3 |
| C-H | CN(CC(F)(F)F)C(=O)[CH]C(=O)O + [H] (hydrogen atom) | 390.0 |
| O-H | CN(CC(F)(F)F)C(=O)CC([O])=O + [H] (hydrogen atom) | 468.4 |

CN(CC(F)(F)F)C(=O)CC(F)(F)F:

| bond | radicals formed | enthalpy of homolysis (kJ/mol) |
| --- | --- | --- |
| C-N | [CH3] (methyl radical) + O=C(CC(F)(F)F)[N]CC(F)(F)F | 376.3 |
| C-N | C[N]C(=O)CC(F)(F)F + [CH2]C(F)(F)F | 374.7 |
| C-C | [CH2]N(C)C(=O)CC(F)(F)F + F[C](F)F | 380.1 |
| C-F | CN(C[C](F)F)C(=O)CC(F)(F)F + [F] (fluorine atom) | 532.2 |
| C-N | C[N]CC(F)(F)F + O=[C]CC(F)(F)F | 378.5 |
| C-C | CN([C]=O)CC(F)(F)F + [CH2]C(F)(F)F | 357.5 |
| C-C | [CH2]C(=O)N(C)CC(F)(F)F + F[C](F)F | 392.0 |
| C-F | CN(CC(F)(F)F)C(=O)C[C](F)F + [F] (fluorine atom) | 529.3 |
| C-H | [CH2]N(CC(F)(F)F)C(=O)CC(F)(F)F + [H] (hydrogen atom) | 394.8 |
| C-H | CN([CH]C(F)(F)F)C(=O)CC(F)(F)F + [H] (hydrogen atom) | 400.9 |
| C-H | CN(CC(F)(F)F)C(=O)[CH]C(F)(F)F + [H] (hydrogen atom) | 420.0 |

CN(CC(F)(F)F)C(=O)CC1CC1:

| bond | radicals formed | enthalpy of homolysis (kJ/mol) |
| --- | --- | --- |
| C-N | [CH3] (methyl radical) + O=C(CC1CC1)[N]CC(F)(F)F | 374.5 |
| C-N | C[N]C(=O)CC1CC1 + [CH2]C(F)(F)F | 377.1 |
| C-C | [CH2]N(C)C(=O)CC1CC1 + F[C](F)F | 385.8 |
| C-F | CN(C[C](F)F)C(=O)CC1CC1 + [F] (fluorine atom) | 533.0 |
| C-N | C[N]CC(F)(F)F + O=[C]CC1CC1 | 377.0 |
| C-C | CN([C]=O)CC(F)(F)F + [CH2]C1CC1 | 348.9 |
| C-C | [CH2]C(=O)N(C)CC(F)(F)F + [CH]1CC1 | 397.1 |
| C-H | [CH2]N(CC(F)(F)F)C(=O)CC1CC1 + [H] (hydrogen atom) | 389.8 |
| C-H | CN([CH]C(F)(F)F)C(=O)CC1CC1 + [H] (hydrogen atom) | 395.3 |
| C-H | CN(CC(F)(F)F)C(=O)[CH]C1CC1 + [H] (hydrogen atom) | 378.9 |
| C-H | CN(CC(F)(F)F)C(=O)C[C]1CC1 + [H] (hydrogen atom) | 444.2 |
| C-H | CN(CC(F)(F)F)C(=O)CC1[CH]C1 + [H] (hydrogen atom) | 456.1 |

CN(CC(F)(F)F)C(=O)CC=O:

| bond | radicals formed | enthalpy of homolysis (kJ/mol) |
| --- | --- | --- |
| C-N | [CH3] (methyl radical) + O=CCC(=O)[N]CC(F)(F)F | 382.2 |
| C-N | C[N]C(=O)CC=O + [CH2]C(F)(F)F | 380.7 |
| C-C | [CH2]N(C)C(=O)CC=O + F[C](F)F | 380.1 |
| C-F | CN(C[C](F)F)C(=O)CC=O + [F] (fluorine atom) | 532.9 |
| C-N | C[N]CC(F)(F)F + O=[C]CC=O | 382.7 |
| C-C | CN([C]=O)CC(F)(F)F + [CH2]C=O | 327.5 |
| C-C | [CH2]C(=O)N(C)CC(F)(F)F + [CH]=O (formyl radical) | 330.1 |
| C-H | [CH2]N(CC(F)(F)F)C(=O)CC=O + [H] (hydrogen atom) | 393.3 |
| C-H | CN([CH]C(F)(F)F)C(=O)CC=O + [H] (hydrogen atom) | 399.7 |
| C-H | CN(CC(F)(F)F)C(=O)[CH]C=O + [H] (hydrogen atom) | 382.5 |
| C-H | CN(CC(F)(F)F)C(=O)C[C]=O + [H] (hydrogen atom) | 376.3 |

CN(CC(F)(F)F)C(=O)CO:

| bond | radicals formed | enthalpy of homolysis (kJ/mol) |
| --- | --- | --- |
| C-N | [CH3] (methyl radical) + O=C(CO)[N]CC(F)(F)F | 382.5 |
| C-N | C[N]C(=O)CO + [CH2]C(F)(F)F | 382.4 |
| C-C | [CH2]N(C)C(=O)CO + F[C](F)F | 379.5 |
| C-F | CN(C[C](F)F)C(=O)CO + [F] (fluorine atom) | 532.2 |
| C-N | C[N]CC(F)(F)F + O=[C]CO | 390.8 |
| C-C | CN([C]=O)CC(F)(F)F + [CH2]O | 357.3 |
| C-O | [CH2]C(=O)N(C)CC(F)(F)F + [OH] (hydroxyl radical) | 388.0 |
| C-H | [CH2]N(CC(F)(F)F)C(=O)CO + [H] (hydrogen atom) | 393.9 |
| C-H | CN([CH]C(F)(F)F)C(=O)CO + [H] (hydrogen atom) | 399.7 |
| C-H | CN(CC(F)(F)F)C(=O)[CH]O + [H] (hydrogen atom) | 354.3 |
| O-H | CN(CC(F)(F)F)C(=O)C[O] + [H] (hydrogen atom) | 455.6 |

CN(CC(F)(F)F)C(=O)CP(C)C:

| bond | radicals formed | enthalpy of homolysis (kJ/mol) |
| --- | --- | --- |
| C-N | [CH3] (methyl radical) + CP(C)CC(=O)[N]CC(F)(F)F | 373.5 |
| C-N | C[N]C(=O)CP(C)C + [CH2]C(F)(F)F | 377.0 |
| C-C | [CH2]N(C)C(=O)CP(C)C + F[C](F)F | 383.7 |
| C-F | CN(C[C](F)F)C(=O)CP(C)C + [F] (fluorine atom) | 533.9 |
| C-N | C[N]CC(F)(F)F + CP(C)C[C]=O | 378.9 |
| C-C | CN([C]=O)CC(F)(F)F + [CH2]P(C)C | 347.9 |
| C-P | [CH2]C(=O)N(C)CC(F)(F)F + C[P]C | 298.9 |
| C-P | C[P]CC(=O)N(C)CC(F)(F)F + [CH3] (methyl radical) | 311.7 |
| C-H | [CH2]N(CC(F)(F)F)C(=O)CP(C)C + [H] (hydrogen atom) | 392.8 |
| C-H | CN([CH]C(F)(F)F)C(=O)CP(C)C + [H] (hydrogen atom) | 398.6 |
| C-H | CN(CC(F)(F)F)C(=O)[CH]P(C)C + [H] (hydrogen atom) | 381.9 |
| C-H | [CH2]P(C)CC(=O)N(C)CC(F)(F)F + [H] (hydrogen atom) | 409.8 |

CN(CC(F)(F)F)C(=O)CS:

| bond | radicals formed | enthalpy of homolysis (kJ/mol) |
| --- | --- | --- |
| C-N | [CH3] (methyl radical) + O=C(CS)[N]CC(F)(F)F | 376.2 |
| C-N | C[N]C(=O)CS + [CH2]C(F)(F)F | 377.5 |
| C-C | [CH2]N(C)C(=O)CS + F[C](F)F | 381.5 |
| C-F | CN(C[C](F)F)C(=O)CS + [F] (fluorine atom) | 533.3 |
| C-N | C[N]CC(F)(F)F + O=[C]CS | 379.3 |
| C-C | CN([C]=O)CC(F)(F)F + [CH2]S | 332.8 |
| C-S | [CH2]C(=O)N(C)CC(F)(F)F + [SH] (sulfanyl radical) | 295.4 |
| C-H | [CH2]N(CC(F)(F)F)C(=O)CS + [H] (hydrogen atom) | 394.5 |
| C-H | CN([CH]C(F)(F)F)C(=O)CS + [H] (hydrogen atom) | 399.3 |
| C-H | CN(CC(F)(F)F)C(=O)[CH]S + [H] (hydrogen atom) | 353.6 |
| S-H | CN(CC(F)(F)F)C(=O)C[S] + [H] (hydrogen atom) | 368.8 |

CN(CC(F)(F)F)C(=O)CS(C)(=O)=O:

| bond | radicals formed | enthalpy of homolysis (kJ/mol) |
| --- | --- | --- |
| C-N | [CH3] (methyl radical) + CS(=O)(=O)CC(=O)[N]CC(F)(F)F | 381.9 |
| C-N | C[N]C(=O)CS(C)(=O)=O + [CH2]C(F)(F)F | 381.3 |
| C-C | [CH2]N(C)C(=O)CS(C)(=O)=O + F[C](F)F | 382.8 |
| C-F | CN(C[C](F)F)C(=O)CS(C)(=O)=O + [F] (fluorine atom) | 532.5 |
| C-N | C[N]CC(F)(F)F + CS(=O)(=O)C[C]=O | 396.8 |
| C-C | CN([C]=O)CC(F)(F)F + [CH2]S(C)(=O)=O | 374.6 |
| C-S | [CH2]C(=O)N(C)CC(F)(F)F + C[S](=O)=O | 287.4 |
| C-S | CN(CC(F)(F)F)C(=O)C[S](=O)=O + [CH3] (methyl radical) | 313.5 |
| C-H | [CH2]N(CC(F)(F)F)C(=O)CS(C)(=O)=O + [H] (hydrogen atom) | 396.7 |
| C-H | CN([CH]C(F)(F)F)C(=O)CS(C)(=O)=O + [H] (hydrogen atom) | 404.2 |
| C-H | CN(CC(F)(F)F)C(=O)[CH]S(C)(=O)=O + [H] (hydrogen atom) | 427.4 |
| C-H | [CH2]S(=O)(=O)CC(=O)N(C)CC(F)(F)F + [H] (hydrogen atom) | 437.6 |